Effects of one substituent (computed, isolated molecules, 298.15 K, ±0.6 kcal/mol)

**Bond dissociation enthalpy**

| substituent | molecule | product | bond dissociation enthalpy (kcal/mol) |
| --- | --- | --- | --- |
| phenyl | O=C(O)c1cccc(-c2ccccc2)n1 | O=C(O)c1[c]ccc(-c2ccccc2)n1 + [H] | 116.2 |
| ethyl | CCc1cccc(C(=O)O)n1 | CCc1cc[c]c(C(=O)O)n1 + [H] | 116.1 |
| bromo | O=C(O)c1cccc(Br)n1 | O=C(O)c1[c]ccc(Br)n1 + [H] | 116.7 |
| H | 2-carboxypyridine (O=C(O)c1ccccn1) | O=C(O)c1[c]cccn1 + [H] | 115.8 |
| carbamoyl | NC(=O)c1cccc(C(=O)O)n1 | NC(=O)c1cc[c]c(C(=O)O)n1 + [H] | 116.1 |
| mercapto | O=C(O)c1cccc(S)n1 | O=C(O)c1[c]ccc(S)n1 + [H] | 116.7 |
| vinyl | C=Cc1cccc(C(=O)O)n1 | C=Cc1cc[c]c(C(=O)O)n1 + [H] | 116.3 |
| fluoro | O=C(O)c1cccc(F)n1 | O=C(O)c1[c]ccc(F)n1 + [H] | 117.2 |

**Deprotonation enthalpy**

| substituent | molecule | product | deprotonation enthalpy (kcal/mol) |
| --- | --- | --- | --- |
| 4-fluorophenyl | C=NC(=O)Cc1ccc(F)cc1 | C=NC(=O)[CH-]c1ccc(F)cc1 | 342.0 |
| fluoro | C=NC(=O)CF | C=NC(=O)[CH-]F | 355.1 |
| methylsulfonyl | C=NC(=O)CS(C)(=O)=O | C=NC(=O)[CH-]S(C)(=O)=O | 336.0 |
| methylsulfinyl | C=NC(=O)CS(C)=O | C=NC(=O)[CH-]S(C)=O | 343.0 |
| isopropenyl | C=NC(=O)CC(=C)C | C=NC(=O)[CH-]C(=C)C | 348.5 |
| trifluoromethyl | C=NC(=O)CC(F)(F)F | C=NC(=O)[CH-]C(F)(F)F | 343.3 |
| 2-thienyl | C=NC(=O)Cc1cccs1 | C=NC(=O)[CH-]c1cccs1 | 341.1 |
| 2-oxopropyl | C=NC(=O)CCC(C)=O | C=NC(=O)[CH-]CC(C)=O | 351.9 |

**Oxime formation with NO**

| substituent | molecule | product | reaction enthalpy (kcal/mol) |
| --- | --- | --- | --- |
| nitro | O=C(C[N+](=O)[O-])c1ccccc1 | O=[N+]([O-])CC(=NO)c1ccccc1 + O | -11.5 |
| chloro | O=C(CCl)c1ccccc1 | ON=C(CCl)c1ccccc1 + O | -10.9 |
| methyl | CCC(=O)c1ccccc1 | CCC(=NO)c1ccccc1 + O | -9.3 |
| methylthio | CSCC(=O)c1ccccc1 | CSCC(=NO)c1ccccc1 + O | -9.9 |
| ethynyl | C#CCC(=O)c1ccccc1 | C#CCC(=NO)c1ccccc1 + O | -10.0 |
| ethyl | CCCC(=O)c1ccccc1 | CCCC(=NO)c1ccccc1 + O | -9.8 |
| hydroxy | O=C(CO)c1ccccc1 | OCC(=NO)c1ccccc1 + O | -7.1 |
| cyano | N#CCC(=O)c1ccccc1 | N#CCC(=NO)c1ccccc1 + O | -10.6 |